Electron affinities of radicals (computed, gas phase, 298.15 K, machine-learned potential, ±0.5 kcal/mol)

radical: anion; electron affinity (kcal/mol)
[NH]c1ccc(-c2ccc(Cl)s2)cc1: [NH-]c1ccc(-c2ccc(Cl)s2)cc1; 47.9
CC1CCCC([S])N1: CC1CCCC([S-])N1; 51.0
CS(=O)C=C=C[CH]C(N)=O: CS(=O)C=C=C[CH-]C(N)=O; 52.0
[CH2]S(=O)C=C=CCC(N)=O: [CH2-]S(=O)C=C=CCC(N)=O; 56.8
[N-]=[N+]=CC(=O)[CH]CC(=O)O: [N-]=[N+]=CC(=O)[CH-]CC(=O)O; 65.6
CS(=O)C=C=CCC([NH])=O: CS(=O)C=C=CCC([NH-])=O; 77.6
[N-]=[N+]=CC(=O)CCC([O])=O: [N-]=[N+]=CC(=O)CCC(=O)[O-]; 89.7